Vibrations (computed, isolated molecules, harmonic)

O=C[C@H](/C=C/c1ccc([N+](=O)[O-])cc1)C1CCC1, C14H15NO3

Frequencies (harmonic, cm-1): 17, 28, 44, 54, 62, 70, 104, 125, 138, 163, 218, 225, 270, 302, 325, 390, 400, 412, 418, 507, 520, 544, 599, 640, 665, 697, 708, 761, 782, 801, 839, 847, 848, 876, 890, 895, 917, 938, 964, 982, 985, 995, 997, 1024, 1033, 1064, 1101, 1121, 1134, 1145, 1178, 1201, 1204, 1218, 1235, 1253, 1258, 1261, 1273, 1289, 1304, 1321, 1327, 1344, 1365, 1385, 1395, 1420, 1443, 1483, 1491, 1518, 1535, 1583, 1646, 1650, 1695, 1775, 2923, 3011, 3049, 3051, 3070, 3071, 3115, 3127, 3138, 3142, 3148, 3187, 3200, 3235, 3236
Zero-point energy: 166.3 kcal/mol
Entropy at 298.15 K (vibrations below 60 cm^-1 counted as 60): 559.2 J/(mol K)
Rotational constants (GHz): 1.092, 0.138, 0.131

O=C[C@H](/C=C\c1ccc([N+](=O)[O-])cc1)C1CCC1, C14H15NO3

Frequencies (harmonic, cm-1): 21, 37, 53, 60, 64, 77, 99, 130, 149, 187, 224, 254, 290, 310, 365, 374, 397, 422, 450, 516, 523, 557, 585, 638, 673, 685, 717, 742, 770, 783, 810, 857, 869, 873, 892, 901, 934, 938, 965, 984, 990, 1000, 1011, 1033, 1038, 1045, 1101, 1120, 1129, 1134, 1169, 1190, 1205, 1212, 1228, 1254, 1261, 1268, 1276, 1286, 1289, 1300, 1336, 1347, 1385, 1388, 1415, 1428, 1449, 1482, 1491, 1516, 1536, 1581, 1645, 1648, 1686, 1771, 2914, 3046, 3063, 3066, 3076, 3083, 3115, 3121, 3138, 3139, 3161, 3187, 3204, 3235, 3235
Zero-point energy: 166.7 kcal/mol
Entropy at 298.15 K (vibrations below 60 cm^-1 counted as 60): 551.9 J/(mol K)
Rotational constants (GHz): 0.747, 0.196, 0.195

N[C@H](Cc1ccccc1)C(=O)NCC(F)(F)F, C11H13F3N2O

Frequencies (harmonic, cm-1): 24, 26, 49, 55, 63, 101, 105, 187, 224, 247, 265, 273, 283, 370, 390, 415, 430, 445, 494, 526, 537, 545, 596, 614, 629, 668, 683, 717, 756, 773, 818, 853, 866, 870, 888, 931, 941, 993, 995, 1011, 1018, 1031, 1052, 1091, 1115, 1140, 1173, 1186, 1201, 1202, 1206, 1225, 1232, 1251, 1293, 1309, 1334, 1339, 1364, 1371, 1412, 1432, 1477, 1485, 1488, 1533, 1563, 1630, 1653, 1663, 1745, 3051, 3063, 3080, 3116, 3146, 3164, 3182, 3190, 3198, 3208, 3491, 3586, 3594
Zero-point energy: 148.6 kcal/mol
Entropy at 298.15 K (vibrations below 60 cm^-1 counted as 60): 531.9 J/(mol K)
Rotational constants (GHz): 0.656, 0.340, 0.270

O=C(O)C[C@H]1C(=O)NC(=O)[C@@H]1O, C6H7NO5

Frequencies (harmonic, cm-1): 44, 52, 98, 137, 150, 214, 250, 288, 339, 372, 421, 503, 523, 553, 607, 630, 636, 657, 661, 722, 768, 839, 879, 929, 967, 1056, 1119, 1130, 1174, 1198, 1218, 1259, 1298, 1320, 1330, 1362, 1373, 1386, 1431, 1442, 1461, 1804, 1811, 1852, 3043, 3064, 3074, 3118, 3624, 3769, 3792
Zero-point energy: 88.3 kcal/mol
Entropy at 298.15 K (vibrations below 60 cm^-1 counted as 60): 433.6 J/(mol K)
Rotational constants (GHz): 1.497, 0.714, 0.616